**Conformers (calculated, gas phase, atoms numbered as in the SMILES, hydrogens last, machine-learned potential, ±0.4 kJ/mol)**

C#CCCNC(=O)[C@H](N)CF

conformer: shape, ΔE (kJ/mol)
1: C2-C3-C4-N5 60°; C3-C4-N5-C6 80°; C4-N5-C6-O7 7°; N5-C6-C8-N9 19°; C6-C8-N9-H19 -163°, 0.00
2: C2-C3-C4-N5 -59°; C3-C4-N5-C6 -76°; C4-N5-C6-O7 -6°; N5-C6-C8-N9 -24°; C6-C8-N9-H19 -74°, 0.19
3: C2-C3-C4-N5 62°; C3-C4-N5-C6 80°; C4-N5-C6-O7 4°; N5-C6-C8-N9 -8°; C6-C8-N9-H19 154°, 0.82
4: C2-C3-C4-N5 -179°; C3-C4-N5-C6 -78°; C4-N5-C6-O7 -2°; N5-C6-C8-N9 11°; C6-C8-N9-H19 84°, 3.34
5: C2-C3-C4-N5 -179°; C3-C4-N5-C6 -76°; C4-N5-C6-O7 0°; N5-C6-C8-N9 -9°; C6-C8-N9-H19 153°; hydrogen bond N5-H···N9 2.15 Å, 3.48

C#CCCNC(=O)[C@H](N)c1ccc(C)cc1

1: C2-C3-C4-N5 59°; C3-C4-N5-C6 75°; C4-N5-C6-O7 5°; N5-C6-C8-N9 25°; C6-C8-N9-H24 73°, 0.00
2: C2-C3-C4-N5 -60°; C3-C4-N5-C6 -82°; C4-N5-C6-O7 -7°; N5-C6-C8-N9 141°; C6-C8-N9-H24 39°, 1.92
3: C2-C3-C4-N5 -179°; C3-C4-N5-C6 -76°; C4-N5-C6-O7 -5°; N5-C6-C8-N9 22°; C6-C8-N9-H24 74°, 2.41
4: C2-C3-C4-N5 59°; C3-C4-N5-C6 79°; C4-N5-C6-O7 8°; N5-C6-C8-N9 176°; C6-C8-N9-H24 -89°, 4.71
5: C2-C3-C4-N5 -59°; C3-C4-N5-C6 -71°; C4-N5-C6-O7 -6°; N5-C6-C8-N9 -7°; C6-C8-N9-H24 155°; hydrogen bond N5-H···N9 2.12 Å, 4.82

C#CCNC(=O)[C@H](N)C#C

1: C2-C3-N4-C5 -153°; C3-N4-C5-O6 1°; N4-C5-C7-N8 152°; C5-C7-N8-H16 -75°, 0.00
2: C2-C3-N4-C5 139°; C3-N4-C5-O6 -1°; N4-C5-C7-N8 22°; C5-C7-N8-H16 82°, 0.80
3: C2-C3-N4-C5 163°; C3-N4-C5-O6 2°; N4-C5-C7-N8 -16°; C5-C7-N8-H16 159°, 0.87
4: C2-C3-N4-C5 -131°; C3-N4-C5-O6 -4°; N4-C5-C7-N8 21°; C5-C7-N8-H16 85°, 1.95
5: C2-C3-N4-C5 -107°; C3-N4-C5-O6 -6°; N4-C5-C7-N8 23°; C5-C7-N8-H16 82°, 2.30